**Isomers (computed, gas phase, 298.15 K, from a machine-learned potential, ±1 kJ/mol)**

C7H12O3S2:

isomer                    ΔH relative to the lowest isomer listed (kJ/mol)
CSCC(=O)/C=C\CS(C)(=O)=O  0.0
CSCC(=O)/C=C/CS(C)(=O)=O  1.3

C11H14BClO5:

isomer                                               ΔH relative to the lowest isomer listed (kJ/mol)
OB(O)[C@@H]1C[C@@H]2C[C@H](Oc3ccc(Cl)o3)C[C@@H]2O1   0.0
OB(O)[C@@H]1C[C@@H]2C[C@@H](Oc3ccc(Cl)o3)C[C@@H]2O1  3.7
OB(O)[C@@H]1C[C@H]2C[C@@H](Oc3ccc(Cl)o3)C[C@@H]2O1   53.4
OB(O)[C@@H]1C[C@@H]2C[C@@H](Oc3ccc(Cl)o3)C[C@H]2O1   55.7